# Calculated electron affinities of radicals (gas phase, 298.15 K, machine-learned potential, ±0.02 eV)

radical                   anion                      electron affinity (eV)
COc1cc2ccc([NH])cc2o1     COc1cc2ccc([NH-])cc2o1     1.491
Cc1ccc(C(O)[C](O)C=O)cc1  Cc1ccc(C(O)[C-](O)C=O)cc1  1.860
[NH]c1ccncc1Cc1ccccc1     [NH-]c1ccncc1Cc1ccccc1     2.428
Cc1ccc(C(O)C([O])C=O)cc1  Cc1ccc(C(O)C([O-])C=O)cc1  3.042
Cc1ccc(C([O])C(O)C=O)cc1  Cc1ccc(C([O-])C(O)C=O)cc1  3.106